**Calculated conformers of FC(F)(F)Oc1nnc(CCO/C=C/[C@H]2C[C@@H]3CC[C@H]3CN2)s1 (gas phase, atoms numbered as in the SMILES, hydrogens last, ±0.4 kJ/mol)**

conformer	shape	relative energy (kJ/mol)
1	F1-C2-O5-C6 -62°; C2-O5-C6-N7 3°; N8-C9-C10-C11 -128°; C9-C10-C11-O12 -68°; C10-C11-O12-C13 176°	0.00
2	F1-C2-O5-C6 -178°; C2-O5-C6-N7 -7°; N8-C9-C10-C11 -5°; C9-C10-C11-O12 179°; C10-C11-O12-C13 178°	6.91
3	F1-C2-O5-C6 -62°; C2-O5-C6-N7 2°; N8-C9-C10-C11 129°; C9-C10-C11-O12 -60°; C10-C11-O12-C13 177°	7.15
4	F1-C2-O5-C6 62°; C2-O5-C6-N7 0°; N8-C9-C10-C11 -86°; C9-C10-C11-O12 -177°; C10-C11-O12-C13 -178°	7.97
5	F1-C2-O5-C6 -62°; C2-O5-C6-N7 1°; N8-C9-C10-C11 113°; C9-C10-C11-O12 -73°; C10-C11-O12-C13 75°	8.46